Bond strengths (computed, gas phase, 298.15 K, machine-learned potential, ±0.02 eV)

CNC1(N)CCC1Cl:

bond: radicals formed; bond dissociation enthalpy (eV)
- C-N: [CH3] (methyl radical) + [NH]C1(N)CCC1Cl; 3.564
- C-N: C[NH] + N[C]1CCC1Cl; 3.472
- C-N: CN[C]1CCC1Cl + [NH2] (amino radical); 3.599
- C-Cl: CNC1(N)[CH]CC1 + [Cl] (chlorine atom); 3.826
- C-H: [CH2]NC1(N)CCC1Cl + [H] (hydrogen atom); 4.022
- N-H: C[N]C1(N)CCC1Cl + [H] (hydrogen atom); 4.164
- N-H: CNC1([NH])CCC1Cl + [H] (hydrogen atom); 4.403
- C-H: CNC1(N)[CH]CC1Cl + [H] (hydrogen atom); 4.474
- C-H: CNC1(N)C[CH]C1Cl + [H] (hydrogen atom); 4.368
- C-H: CNC1(N)CC[C]1Cl + [H] (hydrogen atom); 4.274

CNC1(NC(C)=O)CC1:

- C-N: [CH3] (methyl radical) + CC(=O)NC1([NH])CC1; 3.517
- C-N: C[NH] + CC(=O)N[C]1CC1; 3.906
- C-N: CN[C]1CC1 + CC([NH])=O; 4.301
- C-N: CNC1([NH])CC1 + C[C]=O (acetyl radical); 4.013
- C-C: CNC1(N[C]=O)CC1 + [CH3] (methyl radical); 3.818
- C-H: [CH2]NC1(NC(C)=O)CC1 + [H] (hydrogen atom); 4.040
- N-H: C[N]C1(NC(C)=O)CC1 + [H] (hydrogen atom); 4.103
- N-H: CNC1([N]C(C)=O)CC1 + [H] (hydrogen atom); 4.414
- C-H: [CH2]C(=O)NC1(NC)CC1 + [H] (hydrogen atom); 4.259
- C-H: CNC1(NC(C)=O)[CH]C1 + [H] (hydrogen atom); 4.746